Computed conformers of CCO/N=C/c1nnc(CN)[nH]1 (gas phase, atoms numbered as in the SMILES, hydrogens last, ±0.4 kJ/mol):

conformer: shape, energy above the lowest (kJ/mol)
1: C1-C2-O3-N4 179°; C2-O3-N4-C5 179°; N4-C5-C6-N7 180°; N8-C9-C10-N11 149°; C9-C10-N11-H21 168°, 0.0
2: C1-C2-O3-N4 -73°; C2-O3-N4-C5 178°; N4-C5-C6-N7 180°; N8-C9-C10-N11 -149°; C9-C10-N11-H21 -168°, 0.3
3: C1-C2-O3-N4 -75°; C2-O3-N4-C5 174°; N4-C5-C6-N7 178°; N8-C9-C10-N11 148°; C9-C10-N11-H21 -74°, 0.3